**Calculated conformers (isolated molecules, atoms numbered as in the SMILES, hydrogens last, machine-learned potential, ±0.1 kcal/mol)**

N=C(COC(F)(F)F)c1ccc(C(F)(F)F)cc1

conformer	shape	ΔE (kcal/mol)
1	N1-C2-C3-O4 0°; C2-C3-O4-C5 179°; C3-O4-C5-F6 -60°; N1-C2-C9-C10 -180°; C11-C12-C13-F14 -87°; hydrogen bond N1-H···O4 2.13 Å	0.00
2	N1-C2-C3-O4 -2°; C2-C3-O4-C5 111°; C3-O4-C5-F6 -58°; N1-C2-C9-C10 -178°; C11-C12-C13-F14 39°; hydrogen bond N1-H···O4 2.20 Å	0.71
3	N1-C2-C3-O4 133°; C2-C3-O4-C5 162°; C3-O4-C5-F6 57°; N1-C2-C9-C10 -31°; C11-C12-C13-F14 147°	2.01
4	N1-C2-C3-O4 143°; C2-C3-O4-C5 -79°; C3-O4-C5-F6 -61°; N1-C2-C9-C10 146°; C11-C12-C13-F14 26°	2.16
5	N1-C2-C3-O4 -143°; C2-C3-O4-C5 79°; C3-O4-C5-F6 61°; N1-C2-C9-C10 33°; C11-C12-C13-F14 -147°	2.18

N=C(COC(F)(F)F)c1cccs1

conformer	shape	ΔE (kcal/mol)
1	N1-C2-C3-O4 -1°; C2-C3-O4-C5 -108°; C3-O4-C5-F6 57°; N1-C2-C9-C10 179°; hydrogen bond N1-H···O4 2.24 Å	0.00
2	N1-C2-C3-O4 0°; C2-C3-O4-C5 -180°; C3-O4-C5-F6 180°; N1-C2-C9-C10 0°; hydrogen bond N1-H···O4 2.16 Å	0.76
3	N1-C2-C3-O4 0°; C2-C3-O4-C5 -107°; C3-O4-C5-F6 -64°; N1-C2-C9-C10 -2°; hydrogen bond N1-H···O4 2.23 Å	1.32
4	N1-C2-C3-O4 121°; C2-C3-O4-C5 168°; C3-O4-C5-F6 -63°; N1-C2-C9-C10 169°	1.41
5	N1-C2-C3-O4 -128°; C2-C3-O4-C5 71°; C3-O4-C5-F6 53°; N1-C2-C9-C10 -176°	1.92

N=C(COc1ccccc1)c1ccccc1

conformer	shape	ΔE (kcal/mol)
1	N1-C2-C3-O4 0°; C2-C3-O4-C5 180°; C3-O4-C5-C6 0°; N1-C2-C11-C12 -180°	0.00
2	N1-C2-C3-O4 -5°; C2-C3-O4-C5 -83°; C3-O4-C5-C6 12°; N1-C2-C11-C12 -170°	0.05
3	N1-C2-C3-O4 7°; C2-C3-O4-C5 83°; C3-O4-C5-C6 168°; N1-C2-C11-C12 -5°	0.06
4	N1-C2-C3-O4 0°; C2-C3-O4-C5 176°; C3-O4-C5-C6 -178°; N1-C2-C11-C12 -6°	0.08
5	N1-C2-C3-O4 -142°; C2-C3-O4-C5 66°; C3-O4-C5-C6 -173°; N1-C2-C11-C12 34°	1.07

N=C(CS)CC(=O)O

conformer	shape	ΔE (kcal/mol)
1	N1-C2-C3-S4 -1°; C2-C3-S4-H12 -76°; N1-C2-C5-C6 17°; C2-C5-C6-O7 165°; C5-C6-O8-H15 6°; hydrogen bond O8-H···N1 1.72 Å	0.00
2	N1-C2-C3-S4 -6°; C2-C3-S4-H12 -75°; N1-C2-C5-C6 111°; C2-C5-C6-O7 5°; C5-C6-O8-H15 180°	1.05
3	N1-C2-C3-S4 -108°; C2-C3-S4-H12 61°; N1-C2-C5-C6 18°; C2-C5-C6-O7 165°; C5-C6-O8-H15 5°; hydrogen bond O8-H···N1 1.74 Å	1.42
4	N1-C2-C3-S4 -105°; C2-C3-S4-H12 61°; N1-C2-C5-C6 5°; C2-C5-C6-O7 7°; C5-C6-O8-H15 -179°; hydrogen bond N1-H···O7 2.06 Å	1.87

N=C(CS)Cc1ccccc1

conformer	shape	ΔE (kcal/mol)
1	N1-C2-C3-S4 -101°; C2-C3-S4-H15 61°; N1-C2-C5-C6 9°; C2-C5-C6-C7 -89°	0.00
2	N1-C2-C3-S4 103°; C2-C3-S4-H15 -62°; N1-C2-C5-C6 -7°; C2-C5-C6-C7 96°	0.02
3	N1-C2-C3-S4 -114°; C2-C3-S4-H15 63°; N1-C2-C5-C6 -126°; C2-C5-C6-C7 66°	0.60
4	N1-C2-C3-S4 -121°; C2-C3-S4-H15 -83°; N1-C2-C5-C6 -128°; C2-C5-C6-C7 -122°	1.54

N=C(CS)c1ccc(N)cc1

conformer	shape	ΔE (kcal/mol)
1	N1-C2-C3-S4 -3°; C2-C3-S4-H15 -72°; N1-C2-C5-C6 -171°; C7-C8-N9-H18 26°	0.00
2	N1-C2-C3-S4 -91°; C2-C3-S4-H15 56°; N1-C2-C5-C6 -27°; C7-C8-N9-H18 158°	1.13
3	N1-C2-C3-S4 -104°; C2-C3-S4-H15 53°; N1-C2-C5-C6 -1°; C7-C8-N9-H18 157°	1.22
4	N1-C2-C3-S4 114°; C2-C3-S4-H15 64°; N1-C2-C5-C6 -32°; C7-C8-N9-H18 158°	1.50
5	N1-C2-C3-S4 -1°; C2-C3-S4-H15 -180°; N1-C2-C5-C6 -177°; C7-C8-N9-H18 26°	2.13